# Reaction energies (computed, isolated molecules, 298.15 K, from a machine-learned potential, ±0.9 kcal/mol)

reaction	type	heat of reaction (kcal/mol)	ΔG (kcal/mol)
C=COC(C=Cc1ccc(C#N)cc1)S(C)=O + ClCl ⇌ C=COC(C=Cc1ccc(C#N)c(Cl)c1)S(C)=O + Cl	chlorination of the aromatic ring	-27.2	-26.5
C=COC(C=Cc1ccc(C#N)cc1)S(C)=O + [H][H] ⇌ CCOC(C=Cc1ccc(C#N)cc1)S(C)=O	hydrogenation of the C=C bond	-29.2	-21.2
C=COC(C=Cc1ccc(C#N)cc1)S(C)=O + [H][H] ⇌ C=COC(CCc1ccc(C#N)cc1)S(C)=O	hydrogenation of the C=C bond	-27.2	-18.0
C=COC(C=Cc1ccc(C#N)cc1)S(C)=O + Cl ⇌ CS(=O)C(C=Cc1ccc(C#N)cc1)OCCCl	addition of hydrogen chloride to the C=C bond	-11.1	-1.0